## Computed conformers (gas phase, atoms numbered as in the SMILES, hydrogens last, ±0.4 kJ/mol)

### C=C[C@H](OC/C=C/[S@](C)=O)N(C)C

conformer: shape | energy above the lowest (kJ/mol)
1: C1-C2-C3-O4 4°; C2-C3-O4-C5 86°; C3-O4-C5-C6 -172°; O4-C5-C6-C7 4°; C6-C7-S8-C9 119° | 0.00
2: C1-C2-C3-O4 -121°; C2-C3-O4-C5 75°; C3-O4-C5-C6 -177°; O4-C5-C6-C7 3°; C6-C7-S8-C9 118° | 4.79
3: C1-C2-C3-O4 -101°; C2-C3-O4-C5 -59°; C3-O4-C5-C6 -164°; O4-C5-C6-C7 3°; C6-C7-S8-C9 118° | 7.63
4: C1-C2-C3-O4 5°; C2-C3-O4-C5 86°; C3-O4-C5-C6 -177°; O4-C5-C6-C7 129°; C6-C7-S8-C9 118° | 7.64
5: C1-C2-C3-O4 151°; C2-C3-O4-C5 115°; C3-O4-C5-C6 179°; O4-C5-C6-C7 2°; C6-C7-S8-C9 119° | 9.61

### C=C[C@H](OC/C=C/[S@@](C)=O)N(C)C

1: C1-C2-C3-O4 -136°; C2-C3-O4-C5 162°; C3-O4-C5-C6 -83°; O4-C5-C6-C7 -7°; C6-C7-S8-C9 -118° | 0.00
2: C1-C2-C3-O4 -112°; C2-C3-O4-C5 80°; C3-O4-C5-C6 -176°; O4-C5-C6-C7 2°; C6-C7-S8-C9 -118° | 5.58
3: C1-C2-C3-O4 6°; C2-C3-O4-C5 84°; C3-O4-C5-C6 -175°; O4-C5-C6-C7 3°; C6-C7-S8-C9 123° | 6.72
4: C1-C2-C3-O4 -137°; C2-C3-O4-C5 168°; C3-O4-C5-C6 -84°; O4-C5-C6-C7 -124°; C6-C7-S8-C9 -117° | 8.95
5: C1-C2-C3-O4 -6°; C2-C3-O4-C5 115°; C3-O4-C5-C6 -79°; O4-C5-C6-C7 -123°; C6-C7-S8-C9 -118° | 10.15

### C=C[C@H](OC/C=C\[S@](C)=O)N(C)C

1: C1-C2-C3-O4 9°; C2-C3-O4-C5 82°; C3-O4-C5-C6 -170°; O4-C5-C6-C7 14°; C6-C7-S8-C9 -91° | 0.00
2: C1-C2-C3-O4 -121°; C2-C3-O4-C5 74°; C3-O4-C5-C6 75°; O4-C5-C6-C7 -120°; C6-C7-S8-C9 -134° | 0.53
3: C1-C2-C3-O4 6°; C2-C3-O4-C5 85°; C3-O4-C5-C6 77°; O4-C5-C6-C7 -128°; C6-C7-S8-C9 -116° | 1.84
4: C1-C2-C3-O4 10°; C2-C3-O4-C5 177°; C3-O4-C5-C6 -160°; O4-C5-C6-C7 64°; C6-C7-S8-C9 -106° | 4.61
5: C1-C2-C3-O4 0°; C2-C3-O4-C5 170°; C3-O4-C5-C6 179°; O4-C5-C6-C7 115°; C6-C7-S8-C9 -115° | 7.96

### C=C[C@H](OC/C=C\[S@](C)=O)S(C)(=O)=O

1: C1-C2-C3-O4 -1°; C2-C3-O4-C5 121°; C3-O4-C5-C6 90°; O4-C5-C6-C7 -108°; C6-C7-S8-C9 124° | 0.00
2: C1-C2-C3-O4 -2°; C2-C3-O4-C5 146°; C3-O4-C5-C6 177°; O4-C5-C6-C7 144°; C6-C7-S8-C9 118° | 9.24
3: C1-C2-C3-O4 -1°; C2-C3-O4-C5 155°; C3-O4-C5-C6 -166°; O4-C5-C6-C7 -127°; C6-C7-S8-C9 -115° | 11.56
4: C1-C2-C3-O4 -157°; C2-C3-O4-C5 150°; C3-O4-C5-C6 158°; O4-C5-C6-C7 -150°; C6-C7-S8-C9 90° | 15.25
5: C1-C2-C3-O4 -122°; C2-C3-O4-C5 162°; C3-O4-C5-C6 -144°; O4-C5-C6-C7 47°; C6-C7-S8-C9 152° | 16.37